Calculated reaction thermochemistry (isolated molecules, 298.15 K, ±0.03 eV):

| reaction | type | heat of reaction (eV) | Gibbs energy of reaction (eV) |
| --- | --- | --- | --- |
| C=CC(OCC=CB(O)O)C1CO1 + bromine (BrBr) ⇌ C=CC(OCC(Br)C(Br)B(O)O)C1CO1 | addition of bromine to the C=C bond | -1.158 | -0.639 |
| C=CC(OCC=CB(O)O)C1CO1 + hydrogen chloride (Cl) ⇌ CC(Cl)C(OCC=CB(O)O)C1CO1 | addition of hydrogen chloride to the C=C bond | -0.711 | -0.216 |
| C=CC(OCC=CB(O)O)[N+](=O)[O-] + bromine (BrBr) ⇌ C=CC(OCC(Br)C(Br)B(O)O)[N+](=O)[O-] | addition of bromine to the C=C bond | -1.139 | -0.632 |
| C=CC(OCC=CB(O)O)[N+](=O)[O-] + bromine (BrBr) ⇌ O=[N+]([O-])C(OCC=CB(O)O)C(Br)CBr | addition of bromine to the C=C bond | -1.225 | -0.726 |
| C=CC(OCC=CBr)c1ccc(C(F)(F)F)cc1 + water (O) ⇌ C=CC(OCC(O)CBr)c1ccc(C(F)(F)F)cc1 | addition of water to the C=C bond | -0.587 | -0.108 |
| C=CC(OCC=CBr)c1ccc(C(F)(F)F)cc1 + bromine (BrBr) ⇌ C=CC(OCC(Br)C(Br)Br)c1ccc(C(F)(F)F)cc1 | addition of bromine to the C=C bond | -1.082 | -0.569 |